Reaction enthalpies from bond strengths, calculated (gas phase, 298.15 K, bond dissociation enthalpies in kJ/mol, ±2 kJ/mol)

N#CC(Cl)CCC1CC1 + bromine (BrBr) → BrCCC1CC1 + N#CC(Cl)Br: ΔH 19.4 kJ/mol
  broken: C-C in N#CC(Cl)CCC1CC1 345.8, Br-Br in bromine (BrBr) 192.5
  formed: C-Br in BrCCC1CC1 299.1, C-Br in N#CC(Cl)Br 219.8